## Bond strengths, computed (isolated molecules, 298.15 K, from a machine-learned potential, ±0.5 kcal/mol)

### C=C(C1CC1)N(C)C

| bond | radicals formed | bond dissociation enthalpy (kcal/mol) |
| --- | --- | --- |
| C-H | [CH]=C(C1CC1)N(C)C + [H] | 113.6 |
| C-H | C=C(C1[CH]C1)N(C)C + [H] | 108.7 |
| C-C | C=[C]N(C)C + [CH]1CC1 | 105.6 |
| C-H | C=C([C]1CC1)N(C)C + [H] | 98.1 |
| C-N | C=[C]C1CC1 + C[N]C | 91.1 |
| C-H | [CH2]N(C)C(=C)C1CC1 + [H] | 89.8 |
| C-N | C=C([N]C)C1CC1 + [CH3] | 69.5 |

### CC=C(CC)C1CC1

| bond | radicals formed | bond dissociation enthalpy (kcal/mol) |
| --- | --- | --- |
| C-H | CC=C(CC)C1[CH]C1 + [H] | 108.6 |
| C-H | C[C]=C(CC)C1CC1 + [H] | 107.9 |
| C-C | CC=[C]CC + [CH]1CC1 | 106.4 |
| C-H | [CH2]CC(=CC)C1CC1 + [H] | 101.5 |
| C-C | [CH3] + [CH]=C(CC)C1CC1 | 100.3 |
| C-C | CC=[C]C1CC1 + [CH2]C | 95.3 |
| C-H | CC=C(CC)[C]1CC1 + [H] | 94.3 |
| C-H | [CH2]C=C(CC)C1CC1 + [H] | 85.5 |
| C-H | C[CH]C(=CC)C1CC1 + [H] | 85.3 |
| C-C | [CH2]C(=CC)C1CC1 + [CH3] | 74.9 |

### [N-]=[N+]=NC(=O)C[N+](=O)[O-]

| bond | radicals formed | bond dissociation enthalpy (kcal/mol) |
| --- | --- | --- |
| C-H | [N-]=[N+]=NC(=O)[CH][N+](=O)[O-] + [H] | 98.5 |
| C-C | [N-]=[N+]=N[C]=O + [CH2][N+](=O)[O-] | 83.6 |
| C-N | [N]=[N+]=[N-] + O=[C]C[N+](=O)[O-] | 77.6 |
| C-N | [CH2]C(=O)N=[N+]=[N-] + O=[N+][O-] | 49.8 |